## Geometry (calculated, isolated molecules, Å, at the energy minimum)

35
C10H17ClN2O4S
H -2.75 1.32 0.82
H -0.35 4.00 0.91
C -2.27 0.42 1.21
H -3.88 0.12 -1.75
N -2.90 0.38 -1.72
H -0.89 -2.44 -0.24
H -2.81 1.34 -1.43
C -0.08 -1.81 -0.61
H 1.39 0.92 1.53
H -2.59 0.23 2.23
C 1.36 0.72 0.46
C 2.23 -2.67 0.65
H 0.58 -1.53 1.39
O -0.86 0.64 1.31
C 3.03 -1.38 1.00
C -0.16 0.73 0.09
O 0.36 2.47 -1.84
H 2.14 -3.43 1.42
H -2.38 -1.54 -1.34
C 1.99 -0.60 0.16
O -2.59 -0.70 0.45
C 1.02 -1.74 0.41
S -0.40 2.42 -0.64
O -1.79 2.78 -0.62
H 0.28 -2.24 -1.54
H -0.31 -0.07 -1.91
C -2.17 -0.55 -0.93
H 2.60 -3.12 -0.27
N 0.31 3.38 0.48
Cl 2.56 -0.60 -1.56
H 1.12 3.85 0.11
H 2.92 -1.12 2.05
H 1.89 1.52 -0.05
H 4.07 -1.30 0.69
C -0.64 -0.38 -0.92
SMILES: N[C@@H]1OCO[C@@]2(S(N)(=O)=O)C[C@@]3(Cl)CC[C@@H]3C[C@@H]12

35
C10H17ClN2O4S
H 1.67 -0.22 -0.12
Cl -2.40 0.38 -1.64
H -0.90 2.45 -0.33
H 0.46 -3.13 2.44
C -0.50 1.23 -3.31
H 2.06 -1.90 1.28
H 0.48 -0.57 -4.32
O -2.44 1.66 1.23
C 0.70 -0.61 0.22
H -0.87 -1.73 -0.80
N 0.18 -2.57 1.66
H 2.65 0.47 1.72
C 0.14 -1.38 -0.99
H -1.09 1.60 3.38
C 1.72 0.61 2.27
N -1.33 0.65 3.14
H -0.79 -2.27 1.75
C -0.01 0.71 0.62
H -1.33 1.72 -3.81
C -0.22 1.65 -0.60
S -1.64 0.52 1.54
O 1.15 -0.62 2.60
H 1.22 0.05 -2.12
O 0.84 1.43 1.51
C 0.19 -0.35 -2.10
C 1.06 -1.49 1.43
C -0.68 0.87 -1.82
H -0.63 -0.02 3.44
H 1.91 1.15 3.19
H 0.78 -2.24 -1.17
O -2.11 -0.81 1.32
C -0.26 -0.29 -3.57
H 0.76 2.07 -0.82
H 0.42 1.80 -3.47
H -1.19 -0.81 -3.75
SMILES: N[C@@H]1OCO[C@@]2(S(N)(=O)=O)C[C@@]3(Cl)CC[C@@H]3C[C@H]12

35
C10H17ClN2O4S
H -0.41 -0.22 2.00
C 2.71 1.72 -0.82
H -2.66 -1.28 1.66
C -2.06 0.52 0.88
S -0.03 -2.48 0.79
N 0.55 -3.48 -0.36
C -2.20 -0.72 -1.09
H -2.22 1.56 1.15
C 1.39 -0.55 -0.48
C 0.58 1.91 -0.49
H -2.56 -0.69 -2.11
H 3.44 1.80 -1.62
C 0.28 1.49 0.94
C -0.04 -0.85 -0.03
Cl 1.23 0.74 -2.90
H 2.04 -0.58 0.39
O -1.40 -2.83 1.05
C 1.48 0.83 -1.13
O -0.80 -0.96 -1.20
H 1.67 3.54 -1.49
H -0.17 -4.03 -0.81
H 1.23 1.33 1.46
H -0.33 2.14 -1.03
N -2.84 -0.29 1.75
H 1.94 3.54 0.27
H 1.70 -1.32 -1.18
H 1.33 -4.02 -0.02
O -2.46 0.50 -0.50
O 0.93 -2.45 1.85
H -3.83 -0.11 1.63
C 1.75 2.91 -0.60
H -2.66 -1.54 -0.53
H -0.23 2.28 1.48
C -0.55 0.20 1.01
H 3.20 1.40 0.10
SMILES: N[C@@H]1OCO[C@@]2(S(N)(=O)=O)C[C@]3(Cl)CC[C@@H]3C[C@@H]12

15
C3H8N2OS
S 2.25 0.39 -0.04
C -0.13 -0.55 0.85
H 0.54 -0.43 1.71
H -1.12 0.52 -1.61
H -1.05 -2.10 1.75
H 2.63 0.68 -1.29
O -1.21 0.40 0.98
H 0.64 -1.04 -1.12
H 0.22 1.69 -1.58
C 0.58 -0.18 -0.47
C -0.31 0.94 -1.01
N -0.91 1.55 0.17
H -0.17 2.04 0.68
H -1.32 -2.01 0.14
N -0.62 -1.89 0.86
SMILES: N[C@@H]1ONC[C@H]1S

21
C6H6F2N4O2S
H 1.23 1.66 -1.05
F 2.08 0.76 -2.60
S 0.55 -1.87 -2.21
O -2.94 0.02 1.02
H -1.47 1.50 3.50
C -2.10 1.02 2.77
N -0.61 -0.21 -0.38
F -0.00 1.38 -2.59
H 1.24 -1.92 0.18
C 1.56 -1.37 -0.69
O 0.50 0.82 1.32
C -0.53 0.39 0.83
N 2.94 -1.14 -0.74
C 0.57 -0.40 -1.19
H 3.47 -1.98 -0.55
H 3.25 -0.71 -1.59
N -3.98 0.28 1.98
H -1.49 -0.51 -0.74
C -1.82 0.50 1.56
C 1.00 0.92 -1.81
N -3.46 0.85 2.96
SMILES: N[C@@H]1S[C@]1(NC(=O)c1cnno1)C(F)F

42
C13H21F3N2OS2
C 0.92 -1.47 2.06
C -0.59 -1.05 0.02
H -0.50 -2.79 1.22
H 0.81 0.57 0.32
O -2.15 4.15 -2.39
F 3.48 -1.42 2.85
H -2.24 -1.77 2.40
F 4.41 -2.05 1.03
C -2.80 2.24 -1.06
H 2.48 -3.86 -1.54
F 3.22 -3.45 2.18
C -0.40 -1.71 1.38
H -0.25 4.51 -0.58
H 1.04 -2.14 2.92
H -2.85 1.85 -0.04
H -1.94 3.43 -3.00
C -0.31 1.12 -1.38
H -0.73 3.21 0.50
N 2.76 -3.15 -0.88
H -2.78 -0.44 0.03
C -2.11 3.60 -1.09
S -1.97 1.06 -2.14
H -2.68 4.28 -0.46
C -2.10 -1.22 0.35
H -0.85 0.95 0.72
H 1.20 2.56 -0.91
H 1.23 -3.63 0.38
H -2.46 -2.20 0.04
H 0.29 2.92 -2.37
H -3.82 2.33 -1.44
N -1.70 -1.16 1.79
H 0.30 0.54 -2.08
C 1.64 -2.74 -0.08
C 3.30 -2.18 1.76
S 0.32 -2.02 -1.20
H 3.15 -2.38 -1.40
H 2.32 -0.80 0.53
C -0.69 3.51 -0.55
C -0.22 0.44 -0.01
C 0.20 2.56 -1.34
C 2.05 -1.74 1.02
H 1.00 -0.45 2.43
SMILES: N[C@@H]1S[C@@]2(C[C@@H]3CC[C@@H](O)CS3)CN[C@@H]2C[C@H]1C(F)(F)F